## Calculated bond strengths of CC(=O)C1CC(CN)OC1=O (isolated molecules, 298.15 K, ±0.02 eV)

bond	radicals formed	bond dissociation enthalpy (eV)
N-H	CC(=O)C1CC(C[NH])OC1=O + hydrogen atom ([H])	4.402
C-H	CC(=O)C1[CH]C(CN)OC1=O + hydrogen atom ([H])	4.297
C-H	CC(=O)C1C[C](CN)OC1=O + hydrogen atom ([H])	4.224
C-H	[CH2]C(=O)C1CC(CN)OC1=O + hydrogen atom ([H])	4.179
C-H	CC(=O)C1CC([CH]N)OC1=O + hydrogen atom ([H])	3.988
C-H	CC(=O)[C]1CC(CN)OC1=O + hydrogen atom ([H])	3.856
C-N	[CH2]C1CC(C(C)=O)C(=O)O1 + amino radical ([NH2])	3.821
C-C	methyl radical ([CH3]) + NCC1CC([C]=O)C(=O)O1	3.817
C-C	CC(=O)C1C[CH]OC1=O + [CH2]N	3.652
C-C	acetyl radical (C[C]=O) + NCC1C[CH]C(=O)O1	3.388